**Calculated enthalpies of homolysis (isolated molecules, 298.15 K, machine-learned potential, ±0.4 kcal/mol)**

OCN=CCS:

bond,radicals formed,enthalpy of homolysis (kcal/mol)
C-O,[OH] + [CH2]N=CCS,84.6
C-N,[CH2]O + [N]=CCS,75.5
C-C,[CH]=NCO + [CH2]S,84.6
C-S,[CH2]C=NCO + [SH],63.7
O-H,[O]CN=CCS + [H],104.2
C-H,O[CH]N=CCS + [H],77.6
C-H,OCN=[C]CS + [H],98.9
C-H,OCN=C[CH]S + [H],84.4
S-H,OCN=CC[S] + [H],87.8

OCN=CCc1ccccc1:

bond,radicals formed,enthalpy of homolysis (kcal/mol)
C-O,[OH] + [CH2]N=CCc1ccccc1,85.3
C-N,[CH2]O + [N]=CCc1ccccc1,74.8
C-C,[CH]=NCO + [CH2]c1ccccc1,78.7
C-C,[CH2]C=NCO + [c]1ccccc1,91.7
O-H,[O]CN=CCc1ccccc1 + [H],104.3
C-H,O[CH]N=CCc1ccccc1 + [H],78.8
C-H,OCN=[C]Cc1ccccc1 + [H],98.1
C-H,OCN=C[CH]c1ccccc1 + [H],81.1
C-H,OCN=CCc1[c]cccc1 + [H],112.6
C-H,OCN=CCc1c[c]ccc1 + [H],112.6
C-H,OCN=CCc1cc[c]cc1 + [H],112.9

SCC=NCBr:

bond,radicals formed,enthalpy of homolysis (kcal/mol)
C-S,[SH] + [CH2]C=NCBr,63.2
C-C,[CH2]S + [CH]=NCBr,85.9
C-N,[N]=CCS + [CH2]Br,74.7
C-Br,[CH2]N=CCS + [Br],57.5
S-H,[S]CC=NCBr + [H],88.0
C-H,S[CH]C=NCBr + [H],83.4
C-H,SC[C]=NCBr + [H],99.6
C-H,SCC=N[CH]Br + [H],86.5

SCC=NCC1CC1:

bond,radicals formed,enthalpy of homolysis (kcal/mol)
C-S,[SH] + [CH2]C=NCC1CC1,64.2
C-C,[CH2]S + [CH]=NCC1CC1,84.3
C-N,[N]=CCS + [CH2]C1CC1,73.8
C-C,[CH2]N=CCS + [CH]1CC1,87.1
S-H,[S]CC=NCC1CC1 + [H],87.7
C-H,S[CH]C=NCC1CC1 + [H],81.3
C-H,SC[C]=NCC1CC1 + [H],98.4
C-H,SCC=N[CH]C1CC1 + [H],83.2
C-H,SCC=NC[C]1CC1 + [H],107.3
C-H,SCC=NCC1[CH]C1 + [H],109.0

SCC=NCCl:

bond,radicals formed,enthalpy of homolysis (kcal/mol)
C-S,[SH] + [CH2]C=NCCl,61.0
C-C,[CH2]S + [CH]=NCCl,85.6
C-N,[N]=CCS + [CH2]Cl,73.5
C-Cl,[CH2]N=CCS + [Cl],71.2
S-H,[S]CC=NCCl + [H],87.9
C-H,S[CH]C=NCCl + [H],81.6
C-H,SC[C]=NCCl + [H],99.5
C-H,SCC=N[CH]Cl + [H],84.8

SCC=NCc1ccccc1:

bond,radicals formed,enthalpy of homolysis (kcal/mol)
C-S,[SH] + [CH2]C=NCc1ccccc1,64.1
C-C,[CH2]S + [CH]=NCc1ccccc1,84.7
C-N,[N]=CCS + [CH2]c1ccccc1,63.5
C-C,[CH2]N=CCS + [c]1ccccc1,90.2
S-H,[S]CC=NCc1ccccc1 + [H],87.8
C-H,S[CH]C=NCc1ccccc1 + [H],84.5
C-H,SC[C]=NCc1ccccc1 + [H],98.2
C-H,SCC=N[CH]c1ccccc1 + [H],78.2
C-H,SCC=NCc1[c]cccc1 + [H],112.6
C-H,SCC=NCc1c[c]ccc1 + [H],112.6
C-H,SCC=NCc1cc[c]cc1 + [H],112.8

SCN=CCBr:

bond,radicals formed,enthalpy of homolysis (kcal/mol)
C-S,[SH] + [CH2]N=CCBr,61.3
C-N,[CH2]S + [N]=CCBr,69.9
C-C,[CH]=NCS + [CH2]Br,89.9
C-Br,[CH2]C=NCS + [Br],58.2
S-H,[S]CN=CCBr + [H],87.5
C-H,S[CH]N=CCBr + [H],80.8
C-H,SCN=[C]CBr + [H],99.7
C-H,SCN=C[CH]Br + [H],88.3

SCN=CCCc1ccccc1:

bond,radicals formed,enthalpy of homolysis (kcal/mol)
C-S,[SH] + [CH2]N=CCCc1ccccc1,63.3
C-N,[CH2]S + [N]=CCCc1ccccc1,68.9
C-C,[CH]=NCS + [CH2]Cc1ccccc1,92.1
C-C,[CH2]C=NCS + [CH2]c1ccccc1,66.6
C-C,[CH2]CC=NCS + [c]1ccccc1,103.7
S-H,[S]CN=CCCc1ccccc1 + [H],87.6
C-H,S[CH]N=CCCc1ccccc1 + [H],83.0
C-H,SCN=[C]CCc1ccccc1 + [H],97.1
C-H,SCN=C[CH]Cc1ccccc1 + [H],89.3
C-H,SCN=CC[CH]c1ccccc1 + [H],88.8
C-H,SCN=CCCc1[c]cccc1 + [H],112.6
C-H,SCN=CCCc1c[c]ccc1 + [H],112.7
C-H,SCN=CCCc1cc[c]cc1 + [H],113.1